Tautomeric equilibria, calculated (gas phase, 298.15 K, ±2 kJ/mol)

tautomer A	tautomer B	ΔH (A to B) (kJ/mol)	ΔG (A to B) (kJ/mol)
CC(O)=Nc1cscc1N	CC(=O)Nc1cscc1N	-43.5	-42.1
C=C(O)Nc1cscc1N	CC(=O)Nc1cscc1N	-103.2	-103.0
C=C(O)Nc1cscc1NC(=C)O	CC(=O)Nc1cscc1NC(C)=O	-207.1	-210.6
CC(O)=Nc1cscc1N=C(C)O	CC(=O)Nc1cscc1NC(C)=O	-89.9	-92.3
C=C(O)Nc1cscc1N=C(C)O	CC(=O)Nc1cscc1NC(C)=O	-145.4	-148.7
C=C(O)Nc1cscc1NC(C)=O	CC(=O)Nc1cscc1NC(C)=O	-98.9	-99.6
C=C(O)Nc1cscc1OC(C)=O	CC(=O)Nc1cscc1OC(C)=O	-103.9	-109.6
CC(=O)Oc1cscc1N=C(C)O	CC(=O)Nc1cscc1OC(C)=O	-43.5	-45.7
C=C(O)Nc1cscc1OC(=C)O	CC(=O)Nc1cscc1OC(C)=O	-214.5	-217.1
C=C(O)Oc1cscc1NC(C)=O	CC(=O)Nc1cscc1OC(C)=O	-108.3	-109.1
CC(O)=Nc1cscc1S(C)(=O)=O	CC(=O)Nc1cscc1S(C)(=O)=O	-50.2	-50.7
C=C(O)Nc1cscc1S(C)(=O)=O	CC(=O)Nc1cscc1S(C)(=O)=O	-107.1	-109.2